# Geometry (calculated, isolated molecules, Å, at the energy minimum)

## OCC[C@H]1CC[C@@H]2CC[C@H]3CCCO[C@@]32C1, C14H24O2

Rotational constants (GHz): 0.751, 0.448, 0.340

40
C14H24O2
O 2.969 -1.134 2.217
C 1.973 -0.536 3.038
C 0.584 -1.106 2.802
C 0.132 -1.101 1.344
C -1.250 -1.777 1.235
C -1.939 -1.654 -0.135
C -1.850 -0.185 -0.490
C -2.642 0.579 -1.550
C -1.896 1.936 -1.514
C -0.463 1.423 -1.625
C 0.846 2.180 -1.603
C 1.859 1.157 -2.159
C 1.739 -0.265 -1.577
O 0.404 -0.754 -1.407
C -0.378 0.216 -0.686
C 0.195 0.312 0.730
H 2.968 -2.078 2.389
H 2.001 0.524 2.793
H 2.239 -0.632 4.094
H -0.124 -0.535 3.412
H 0.554 -2.134 3.179
H 0.837 -1.708 0.772
H -1.140 -2.826 1.520
H -1.913 -1.322 1.980
H -1.437 -2.264 -0.886
H -2.973 -1.993 -0.056
H -2.139 0.339 0.429
H -2.557 0.138 -2.545
H -3.699 0.656 -1.296
H -2.100 2.451 -0.571
H -2.165 2.602 -2.333
H -0.478 0.937 -2.608
H 0.835 3.065 -2.241
H 1.109 2.506 -0.595
H 1.695 1.102 -3.237
H 2.888 1.487 -2.008
H 2.215 -0.969 -2.257
H 2.272 -0.326 -0.624
H -0.393 1.022 1.319
H 1.224 0.665 0.750

## OCC[C@H]1CC[C@H]2CCC[C@H]12, C10H18O

Rotational constants (GHz): 1.607, 0.839, 0.601

29
C10H18O
O 0.745 -1.662 2.870
C 1.668 -1.614 1.791
C 1.928 -0.205 1.288
C 0.682 0.523 0.805
C 1.007 1.915 0.176
C 0.117 2.065 -1.090
C -0.923 0.976 -0.894
C -1.716 0.292 -1.994
C -2.075 -1.083 -1.356
C -1.172 -1.238 -0.097
C -0.112 -0.163 -0.300
H -0.119 -1.423 2.529
H 2.589 -2.049 2.174
H 1.323 -2.247 0.968
H 2.404 0.376 2.083
H 2.645 -0.268 0.462
H 0.011 0.678 1.656
H 0.811 2.713 0.892
H 2.065 1.976 -0.081
H 0.698 1.859 -1.992
H -0.301 3.065 -1.187
H -1.623 1.302 -0.113
H -1.083 0.152 -2.872
H -2.601 0.843 -2.309
H -3.128 -1.127 -1.083
H -1.899 -1.893 -2.061
H -0.781 -2.249 0.004
H -1.749 -1.012 0.805
H 0.591 -0.502 -1.075

## OCC[C@H]1CC[C@@H]2CCC[C@H]12, C10H18O

Rotational constants (GHz): 1.642, 0.835, 0.613

29
C10H18O
O 2.576 -1.094 -1.860
C 2.205 0.275 -1.945
C 2.069 0.942 -0.587
C 1.019 0.308 0.315
C 0.841 1.030 1.653
C -0.474 0.467 2.183
C -1.376 0.421 0.944
C -2.362 -0.750 0.834
C -2.329 -1.131 -0.647
C -0.844 -1.007 -0.990
C -0.403 0.276 -0.271
H 1.838 -1.577 -1.484
H 2.994 0.756 -2.519
H 1.275 0.382 -2.512
H 3.039 0.925 -0.086
H 1.806 1.992 -0.750
H 1.321 -0.721 0.541
H 1.685 0.885 2.328
H 0.741 2.105 1.472
H -0.309 -0.548 2.555
H -0.898 1.050 2.999
H -1.919 1.364 0.859
H -2.001 -1.592 1.430
H -3.361 -0.501 1.190
H -2.902 -0.408 -1.231
H -2.737 -2.120 -0.848
H -0.313 -1.867 -0.567
H -0.650 -0.991 -2.063
H -0.530 1.128 -0.945

## OCC[C@H]1CC[C@@H]2CCC[C@@H]12, C10H18O

Rotational constants (GHz): 2.106, 0.669, 0.558

29
C10H18O
O -3.426 1.540 0.584
C -2.336 2.146 -0.105
C -1.062 1.466 0.349
C -1.024 -0.025 0.027
C -0.978 -0.306 -1.512
C 0.349 -1.053 -1.806
C 1.218 -0.625 -0.639
C 2.432 -1.374 -0.117
C 2.474 -0.973 1.388
C 1.104 -0.309 1.713
C 0.247 -0.721 0.526
H -4.236 1.963 0.299
H -2.287 3.213 0.127
H -2.465 2.039 -1.186
H -0.973 1.611 1.428
H -0.215 1.977 -0.118
H -1.911 -0.475 0.468
H -1.846 -0.872 -1.849
H -0.989 0.639 -2.058
H 0.749 -0.805 -2.789
H 0.200 -2.134 -1.769
H 1.483 0.434 -0.766
H 3.360 -1.134 -0.635
H 2.266 -2.449 -0.218
H 2.640 -1.849 2.013
H 3.294 -0.285 1.589
H 1.211 0.777 1.743
H 0.708 -0.627 2.677
H 0.016 -1.789 0.637

## OCC[C@H]1CC[C@@H]2CCC[C@@H]2CC1, C12H22O

Rotational constants (GHz): 1.905, 0.377, 0.341

35
C12H22O
O 3.782 -0.440 -2.304
C 3.600 -1.454 -1.324
C 2.966 -0.933 -0.046
C 1.631 -0.206 -0.221
C 0.574 -1.126 -0.824
C -0.767 -0.464 -1.141
C -1.737 -0.352 0.028
C -3.128 0.119 -0.433
C -3.717 0.838 0.775
C -2.511 1.611 1.294
C -1.343 0.617 1.188
C -0.001 1.326 1.071
C 1.222 0.411 1.115
H 4.354 0.233 -1.930
H 2.969 -2.202 -1.799
H 4.553 -1.936 -1.090
H 3.675 -0.253 0.439
H 2.835 -1.777 0.641
H 1.790 0.615 -0.930
H 0.408 -1.977 -0.152
H 0.973 -1.539 -1.752
H -0.596 0.523 -1.582
H -1.268 -1.052 -1.915
H -1.842 -1.356 0.452
H -3.742 -0.702 -0.803
H -3.011 0.834 -1.253
H -4.567 1.473 0.529
H -4.045 0.111 1.522
H -2.320 2.464 0.635
H -2.633 2.000 2.305
H -1.315 0.033 2.113
H 0.061 2.034 1.902
H 0.025 1.931 0.160
H 2.076 0.984 1.487
H 1.051 -0.388 1.846

## OCC[C@@H]1CC[C@@H]2CCC[C@@H]2CC1, C12H22O

Rotational constants (GHz): 1.471, 0.434, 0.403

35
C12H22O
O 3.340 -1.868 -0.381
C 3.173 -1.878 1.034
C 2.584 -0.547 1.446
C 1.248 -0.199 0.787
C 0.854 1.221 1.196
C -0.426 1.779 0.556
C -0.747 1.213 -0.822
C -1.888 1.985 -1.507
C -2.590 0.949 -2.379
C -2.604 -0.271 -1.466
C -1.208 -0.286 -0.825
C -1.208 -0.966 0.539
C 0.190 -1.259 1.092
H 3.743 -2.697 -0.643
H 4.136 -2.020 1.532
H 2.517 -2.701 1.333
H 3.310 0.234 1.209
H 2.462 -0.551 2.534
H 1.415 -0.202 -0.293
H 1.691 1.871 0.927
H 0.770 1.272 2.286
H -1.284 1.616 1.210
H -0.329 2.864 0.468
H 0.147 1.298 -1.445
H -1.529 2.854 -2.056
H -2.589 2.344 -0.746
H -3.582 1.260 -2.705
H -1.992 0.742 -3.270
H -3.359 -0.127 -0.686
H -2.835 -1.205 -1.978
H -0.537 -0.846 -1.483
H -1.757 -1.907 0.457
H -1.778 -0.355 1.241
H 0.131 -1.413 2.175
H 0.532 -2.203 0.663